## Effects of one substituent, calculated (gas phase, 298.15 K, machine-learned potential, ±0.02 eV)

### Bond dissociation enthalpy

substituent: molecule, product, bond dissociation enthalpy (eV)
- methoxycarbonyl: COC(=O)CCc1cccc(CO)c1, COC(=O)CCc1c[c]cc(CO)c1 + [H], 4.875
- carbamoyl: NC(=O)CCc1cccc(CO)c1, NC(=O)CCc1c[c]cc(CO)c1 + [H], 4.875
- dimethylamino: CN(C)CCc1cccc(CO)c1, CN(C)CCc1c[c]cc(CO)c1 + [H], 4.879
- trifluoromethyl: OCc1cccc(CCC(F)(F)F)c1, OCc1c[c]cc(CCC(F)(F)F)c1 + [H], 4.887
- nitro: O=[N+]([O-])CCc1cccc(CO)c1, O=[N+]([O-])CCc1c[c]cc(CO)c1 + [H], 4.890

- dimethylamino: COC(=O)NC(=O)NN(C)C, COC(=O)NC(=O)[N]N(C)C + [H], 3.801
- acetoxy: COC(=O)NC(=O)NOC(C)=O, COC(=O)NC(=O)[N]OC(C)=O + [H], 4.317
- oxiranyl: COC(=O)NC(=O)NC1CO1, COC(=O)NC(=O)[N]C1CO1 + [H], 4.816
- H: COC(=O)NC(N)=O, COC(=O)NC([NH])=O + [H], 5.035
- acetyl: COC(=O)NC(=O)NC(C)=O, COC(=O)NC(=O)[N]C(C)=O + [H], 5.148

### Proton affinity

substituent: molecule, product, proton affinity (eV)
- trifluoromethoxy: CC(C)(C)N(OC(F)(F)F)C(=O)O, CC(C)(C)N(OC(F)(F)F)C(O)=[OH+], 8.608
- silyl: CC(C)(C)N([SiH3])C(=O)O, CC(C)(C)N([SiH3])C(O)=[OH+], 8.914
- mercapto: CC(C)(C)N(S)C(=O)O, CC(C)(C)N(S)C(O)=[OH+], 9.077
- propargyl: C#CCN(C(=O)O)C(C)(C)C, C#CCN(C(O)=[OH+])C(C)(C)C, 9.087
- 4-fluorophenyl: CC(C)(C)N(C(=O)O)c1ccc(F)cc1, CC(C)(C)N(C(O)=[OH+])c1ccc(F)cc1, 9.228